Calculated deprotonation enthalpies (gas phase, 298.15 K, machine-learned potential, ±0.6 kcal/mol):

O=C(C[N+](=O)[O-])NC[N+](=O)[O-]

ion formed: atom, deprotonation enthalpy (kcal/mol)
O=C([CH-][N+](=O)[O-])NC[N+](=O)[O-]: C, 321.1
O=C(C[N+](=O)[O-])[N-]C[N+](=O)[O-]: N, 330.3
O=C(C[N+](=O)[O-])N[CH-][N+](=O)[O-]: C, 337.9

O=C(C[N+](=O)[O-])NCc1ccccc1

O=C([CH-][N+](=O)[O-])NCc1ccccc1: C, 330.0
O=C(C[N+](=O)[O-])[N-]Cc1ccccc1: N, 342.0

O=C(Cc1ccc(Cl)cc1)NCc1ccco1

O=C(Cc1ccc(Cl)cc1)[N-]Cc1ccco1: N, 349.0
O=C([CH-]c1ccc(Cl)cc1)NCc1ccco1: C, 351.7

O=C(Cc1ccc(F)cc1)NCCCO

O=C(Cc1ccc(F)cc1)[N-]CCCO: N, 342.9
O=C([CH-]c1ccc(F)cc1)NCCCO: C, 352.0

O=C(Cc1ccccc1)NCBr

O=C([CH-]c1ccccc1)NCBr: C, 348.1

O=C(Cc1ccccc1)NCC(F)(F)F

O=C(Cc1ccccc1)[N-]CC(F)(F)F: N, 345.3
O=C([CH-]c1ccccc1)NCC(F)(F)F: C, 354.2